# Tautomeric equilibria, calculated (gas phase, 298.15 K, ±1.7 kJ/mol)

tautomer A,tautomer B,ΔH (A to B) (kJ/mol),ΔG (A to B) (kJ/mol),B at equilibrium (%)
C=CCN(C)C(=O)CBr,C=CCN(C)C(O)=CBr,90,93,<1
O=C1CC(O)CCN1Cl,OC1=CC(O)CCN1Cl,77,78,<1
C#Cc1nccc(O)n1,C#Cc1nc(=O)cc[nH]1,34,32,<1
C#Cc1nccc(O)n1,C#Cc1nccc(=O)[nH]1,-4,-4,85
C#Cc1cc(OC(C)=O)ccn1,C#Cc1cc(OC(=C)O)ccn1,104,106,<1
C=C(C)C(=O)C(=O)CCl,C=C(C)C(=O)C(O)=CCl,8,12,<1
Sc1ccnc(C2CC2)n1,S=c1cc[nH]c(C2CC2)n1,40,40,<1
Sc1ccnc(C2CC2)n1,S=c1ccnc(C2CC2)[nH]1,-1,1,44